Vibrations of FC(F)[C@@H]1CCN[C@@H]1Cc1nnn[nH]1, C7H11F2N5 (calculated, gas phase, harmonic)

Harmonic vibrations (cm^-1): 56, 64, 83, 93, 122, 155, 226, 248, 256, 307, 316, 408, 479, 542, 640, 662, 681, 722, 731, 787, 804, 830, 864, 870, 942, 962, 1001, 1003, 1018, 1046, 1060, 1082, 1088, 1108, 1112, 1135, 1148, 1173, 1199, 1238, 1256, 1268, 1290, 1311, 1332, 1339, 1350, 1377, 1382, 1410, 1414, 1437, 1462, 1476, 1499, 1503, 1519, 1591, 3027, 3049, 3062, 3080, 3086, 3105, 3110, 3125, 3140, 3473, 3563
Zero-point energy: 126.2 kcal/mol
Entropy at 298.15 K (vibrations below 60 cm^-1 counted as 60): 459.5 J/(mol K)
Rotational constants (GHz): 1.563, 0.369, 0.326